**Bond dissociation enthalpy by substituent, calculated (isolated molecules, 298.15 K, ±3 kJ/mol)**

| substituent | molecule | product | bond dissociation enthalpy (kJ/mol) |
| --- | --- | --- | --- |
| acetamido | CC(=O)Nc1ccc2ccc(Br)nc2c1 | CC(=O)Nc1[c]c2nc(Br)ccc2cc1 + [H] | 484.4 |
| ethynyl | C#Cc1ccc2ccc(Br)nc2c1 | C#Cc1[c]c2nc(Br)ccc2cc1 + [H] | 487.7 |
| carboxy | O=C(O)c1ccc2ccc(Br)nc2c1 | O=C(O)c1[c]c2nc(Br)ccc2cc1 + [H] | 487.0 |
| dimethylamino | CN(C)c1ccc2ccc(Br)nc2c1 | CN(C)c1[c]c2nc(Br)ccc2cc1 + [H] | 478.4 |
| mercapto | Sc1ccc2ccc(Br)nc2c1 | Sc1[c]c2nc(Br)ccc2cc1 + [H] | 482.8 |
| chloro | Clc1ccc2ccc(Br)nc2c1 | Clc1[c]c2nc(Br)ccc2cc1 + [H] | 489.7 |
| bromo | Brc1ccc2ccc(Br)nc2c1 | Brc1[c]c2nc(Br)ccc2cc1 + [H] | 487.4 |
| ethyl | CCc1ccc2ccc(Br)nc2c1 | CCc1[c]c2nc(Br)ccc2cc1 + [H] | 481.8 |

| substituent | molecule | product | bond dissociation enthalpy (kJ/mol) |
| --- | --- | --- | --- |
| ethyl | CCc1cccc(C(=O)CC(=O)OC)c1 | CCc1cc[c]c(C(=O)CC(=O)OC)c1 + [H] | 471.1 |
| isopropyl | COC(=O)CC(=O)c1cccc(C(C)C)c1 | COC(=O)CC(=O)c1[c]ccc(C(C)C)c1 + [H] | 472.8 |
| acetyl | COC(=O)CC(=O)c1cccc(C(C)=O)c1 | COC(=O)CC(=O)c1[c]ccc(C(C)=O)c1 + [H] | 471.6 |
| H | COC(=O)CC(=O)c1ccccc1 | COC(=O)CC(=O)c1[c]cccc1 + [H] | 468.9 |
| ethynyl | C#Cc1cccc(C(=O)CC(=O)OC)c1 | C#Cc1cc[c]c(C(=O)CC(=O)OC)c1 + [H] | 471.0 |
| formyl | COC(=O)CC(=O)c1cccc(C=O)c1 | COC(=O)CC(=O)c1[c]ccc(C=O)c1 + [H] | 470.4 |
| amino | COC(=O)CC(=O)c1cccc(N)c1 | COC(=O)CC(=O)c1[c]ccc(N)c1 + [H] | 473.3 |
| trifluoromethyl | COC(=O)CC(=O)c1cccc(C(F)(F)F)c1 | COC(=O)CC(=O)c1[c]ccc(C(F)(F)F)c1 + [H] | 471.5 |

| substituent | molecule | product | bond dissociation enthalpy (kJ/mol) |
| --- | --- | --- | --- |
| aminomethyl | Cc1cccc2cc(CN)[nH]c12 | Cc1c[c]cc2cc(CN)[nH]c12 + [H] | 472.0 |
| amino | Cc1cccc2cc(N)[nH]c12 | Cc1c[c]cc2cc(N)[nH]c12 + [H] | 471.8 |
| methylsulfonyl | Cc1cccc2cc(S(C)(=O)=O)[nH]c12 | Cc1c[c]cc2cc(S(C)(=O)=O)[nH]c12 + [H] | 473.5 |
| mercapto | Cc1cccc2cc(S)[nH]c12 | Cc1c[c]cc2cc(S)[nH]c12 + [H] | 472.7 |
| vinyl | C=Cc1cc2cccc(C)c2[nH]1 | C=Cc1cc2c[c]cc(C)c2[nH]1 + [H] | 472.6 |
| hydroxymethyl | Cc1cccc2cc(CO)[nH]c12 | Cc1c[c]cc2cc(CO)[nH]c12 + [H] | 472.2 |
| dimethylamino | Cc1cccc2cc(N(C)C)[nH]c12 | Cc1c[c]cc2cc(N(C)C)[nH]c12 + [H] | 471.7 |
| cyclopropyl | Cc1cccc2cc(C3CC3)[nH]c12 | Cc1c[c]cc2cc(C3CC3)[nH]c12 + [H] | 472.2 |